## Calculated effects of one substituent (isolated molecules, 298.15 K, from a machine-learned potential, ±0.5 kcal/mol)

### Bond dissociation enthalpy

| substituent | molecule | product | bond dissociation enthalpy (kcal/mol) |
| --- | --- | --- | --- |
| formyl | C[Si](C)(C)CC(C=O)C(=O)O | [CH2][Si](C)(C)C + O=C[CH]C(=O)O | 77.5 |
| carboxy | C[Si](C)(C)CC(C(=O)O)C(=O)O | [CH2][Si](C)(C)C + O=C(O)[CH]C(=O)O | 79.6 |
| cyclobutyl | C[Si](C)(C)CC(C(=O)O)C1CCC1 | [CH2][Si](C)(C)C + O=C(O)[CH]C1CCC1 | 79.7 |
| chloro | C[Si](C)(C)CC(Cl)C(=O)O | [CH2][Si](C)(C)C + O=C(O)[CH]Cl | 80.5 |
| H | C[Si](C)(C)CCC(=O)O | [CH2][Si](C)(C)C + [CH2]C(=O)O | 83.4 |
| difluoromethyl | C[Si](C)(C)CC(C(=O)O)C(F)F | [CH2][Si](C)(C)C + O=C(O)[CH]C(F)F | 84.9 |

| substituent | molecule | product | bond dissociation enthalpy (kcal/mol) |
| --- | --- | --- | --- |
| methylthio | COCNC(=O)OCSC | CO[CH]NC(=O)OCSC + [H] | 94.4 |
| cyclopropyl | COCNC(=O)OCC1CC1 | CO[CH]NC(=O)OCC1CC1 + [H] | 95.2 |
| carbamoyl | COCNC(=O)OCC(N)=O | CO[CH]NC(=O)OCC(N)=O + [H] | 95.3 |
| isopropyl | COCNC(=O)OCC(C)C | CO[CH]NC(=O)OCC(C)C + [H] | 95.6 |
| methoxycarbonyl | COCNC(=O)OCC(=O)OC | CO[CH]NC(=O)OCC(=O)OC + [H] | 95.8 |
| cyano | COCNC(=O)OCC#N | CO[CH]NC(=O)OCC#N + [H] | 96.0 |
| phenyl | COCNC(=O)OCc1ccccc1 | CO[CH]NC(=O)OCc1ccccc1 + [H] | 96.1 |
| nitro | COCNC(=O)OC[N+](=O)[O-] | CO[CH]NC(=O)OC[N+](=O)[O-] + [H] | 96.5 |

### Hydrolysis of the C(=O)-O bond with O

| substituent | molecule | product | reaction enthalpy (kcal/mol) |
| --- | --- | --- | --- |
| fluoro | C=CC(=O)OCF | C=CC(=O)O + OCF | -0.2 |
| acetyl | C=CC(=O)OCC(C)=O | C=CC(=O)O + CC(=O)CO | 0.7 |
| methylthio | C=CC(=O)OCSC | C=CC(=O)O + CSCO | 1.5 |
| oxiranyl | C=CC(=O)OCC1CO1 | C=CC(=O)O + OCC1CO1 | 2.2 |
| vinyl | C=CCOC(=O)C=C | C=CC(=O)O + C=CCO | 3.9 |
| isopropenyl | C=CC(=O)OCC(=C)C | C=C(C)CO + C=CC(=O)O | 4.1 |
| 2-furyl | C=CC(=O)OCc1ccco1 | C=CC(=O)O + OCc1ccco1 | 4.2 |
| silyl | C=CC(=O)OC[SiH3] | C=CC(=O)O + OC[SiH3] | 5.1 |